Calculated forces (±0.009 eV/Å), one bond to hydrogen stretched or pressed. Atoms in the order of the SMILES, hydrogens last

molecule                                  bond    relaxed length (Å)  length (Å)  force on H, away from its neighbour (eV/Å)  energy above the relaxed shape (eV)
C=C[C@@H](O)N/C=C\c1ccc([N+](=O)[O-])cc1  C3–H20  1.094               1.314       -3.696                                      0.501
CC(=O)COC(=O)COO                          C8–H17  1.089               1.415       -4.501                                      0.998
O=C(CB(O)O)NO                             N7–H13  1.008               0.927       4.770                                       0.177